Conformers, calculated (gas phase, atoms numbered as in the SMILES, hydrogens last, ±0.1 kcal/mol):

O=C(/C=C\F)Cc1ccncc1:

conformer,shape,ΔE (kcal/mol)
1,O1-C2-C3-C4 -173°; O1-C2-C6-C7 -101°; C2-C6-C7-C8 -124°,0.00
2,O1-C2-C3-C4 180°; O1-C2-C6-C7 0°; C2-C6-C7-C8 -90°,0.65
3,O1-C2-C3-C4 -3°; O1-C2-C6-C7 -115°; C2-C6-C7-C8 -119°,2.09
4,O1-C2-C3-C4 -1°; O1-C2-C6-C7 108°; C2-C6-C7-C8 -64°,2.14

O=C(/C=C\O)CB(O)O:

conformer,shape,ΔE (kcal/mol)
1,O1-C2-C3-C4 0°; C3-C4-O5-H12 0°; O1-C2-C6-B7 -44°; C2-C6-B7-O8 27°; C6-B7-O8-H15 -2°; hydrogen bond O5-H···O1 1.68 Å; hydrogen bond O8-H···O1 1.94 Å,0.00
2,O1-C2-C3-C4 0°; C3-C4-O5-H12 0°; O1-C2-C6-B7 -51°; C2-C6-B7-O8 -150°; C6-B7-O8-H15 3°; hydrogen bond O5-H···O1 1.68 Å; hydrogen bond O9-H···O1 1.97 Å,2.98
3,O1-C2-C3-C4 -1°; C3-C4-O5-H12 1°; O1-C2-C6-B7 -106°; C2-C6-B7-O8 -68°; C6-B7-O8-H15 179°; hydrogen bond O5-H···O1 1.68 Å,7.26